Conformers, calculated (isolated molecules, atoms numbered as in the SMILES, hydrogens last, from a machine-learned potential, ±0.004 eV)

CCO[C@@H](C)O[C@H](C)O[C@@](C)(c1nnon1)n1nnc(F)n1:

| conformer | shape | energy above the lowest (eV) |
| --- | --- | --- |
| 1 | C1-C2-O3-C4 -75°; C2-O3-C4-C5 120°; O3-C4-O6-C7 64°; C4-O6-C7-C8 -96°; O6-C7-O9-C10 -87° | 0.000 |
| 2 | C1-C2-O3-C4 -162°; C2-O3-C4-C5 -53°; O3-C4-O6-C7 55°; C4-O6-C7-C8 34°; O6-C7-O9-C10 -85° | 0.051 |
| 3 | C1-C2-O3-C4 172°; C2-O3-C4-C5 83°; O3-C4-O6-C7 61°; C4-O6-C7-C8 -109°; O6-C7-O9-C10 -72° | 0.086 |
| 4 | C1-C2-O3-C4 -90°; C2-O3-C4-C5 154°; O3-C4-O6-C7 137°; C4-O6-C7-C8 46°; O6-C7-O9-C10 -88° | 0.088 |
| 5 | C1-C2-O3-C4 106°; C2-O3-C4-C5 -58°; O3-C4-O6-C7 72°; C4-O6-C7-C8 -93°; O6-C7-O9-C10 -42° | 0.094 |

COC(=O)OB(O)N(C(=O)N[C@@H]1CCCN1B(O)O)[C@@H]1CO1:

| conformer | shape | energy above the lowest (eV) |
| --- | --- | --- |
| 1 | C1-O2-C3-O4 1°; O2-C3-O5-B6 180°; C3-O5-B6-O7 3°; O5-B6-O7-H26 -1°; O5-B6-N8-C9 -164°; hydrogen bond O7-H···O4 1.83 Å; hydrogen bond N11-H···O7 1.92 Å | 0.000 |
| 2 | C1-O2-C3-O4 0°; O2-C3-O5-B6 -180°; C3-O5-B6-O7 1°; O5-B6-O7-H26 1°; O5-B6-N8-C9 27°; hydrogen bond O7-H···O4 1.86 Å; hydrogen bond O19-H···O10 1.80 Å | 0.072 |
| 3 | C1-O2-C3-O4 0°; O2-C3-O5-B6 -179°; C3-O5-B6-O7 -4°; O5-B6-O7-H26 2°; O5-B6-N8-C9 -23°; hydrogen bond O7-H···O4 1.84 Å; hydrogen bond N11-H···O22 2.10 Å | 0.160 |
| 4 | C1-O2-C3-O4 0°; O2-C3-O5-B6 171°; C3-O5-B6-O7 4°; O5-B6-O7-H26 -1°; O5-B6-N8-C9 168°; hydrogen bond O7-H···O4 1.89 Å | 0.369 |
| 5 | C1-O2-C3-O4 -1°; O2-C3-O5-B6 13°; C3-O5-B6-O7 6°; O5-B6-O7-H26 -8°; O5-B6-N8-C9 -179° | 0.611 |

COC(=O)OB(O)N(C(=O)N[C@@H]1CCCN1B(O)O)[C@H]1CO1:

| conformer | shape | energy above the lowest (eV) |
| --- | --- | --- |
| 1 | C1-O2-C3-O4 0°; O2-C3-O5-B6 148°; C3-O5-B6-O7 -20°; O5-B6-O7-H26 -169°; O5-B6-N8-C9 1°; hydrogen bond O7-H···O22 1.83 Å; hydrogen bond O19-H···O10 1.80 Å | 0.000 |
| 2 | C1-O2-C3-O4 0°; O2-C3-O5-B6 179°; C3-O5-B6-O7 3°; O5-B6-O7-H26 -2°; O5-B6-N8-C9 22°; hydrogen bond O7-H···O4 1.84 Å; hydrogen bond N11-H···O22 2.09 Å | 0.209 |
| 3 | C1-O2-C3-O4 0°; O2-C3-O5-B6 179°; C3-O5-B6-O7 4°; O5-B6-O7-H26 -2°; O5-B6-N8-C9 24°; hydrogen bond O7-H···O4 1.84 Å; hydrogen bond N11-H···O22 2.09 Å | 0.263 |
| 4 | C1-O2-C3-O4 -175°; O2-C3-O5-B6 -105°; C3-O5-B6-O7 23°; O5-B6-O7-H26 -174°; O5-B6-N8-C9 10°; hydrogen bond O7-H···O22 1.82 Å; hydrogen bond O19-H···O10 1.84 Å | 0.319 |

N#CC/C=C/C(=O)OCCCl:

| conformer | shape | energy above the lowest (eV) |
| --- | --- | --- |
| 1 | C2-C3-C4-C5 0°; C4-C5-C6-O7 0°; C5-C6-O8-C9 179°; C6-O8-C9-C10 81°; O8-C9-C10-Cl11 174° | 0.000 |
| 2 | C2-C3-C4-C5 0°; C4-C5-C6-O7 0°; C5-C6-O8-C9 -180°; C6-O8-C9-C10 -180°; O8-C9-C10-Cl11 -180° | 0.016 |
| 3 | C2-C3-C4-C5 -2°; C4-C5-C6-O7 -1°; C5-C6-O8-C9 -180°; C6-O8-C9-C10 176°; O8-C9-C10-Cl11 -68° | 0.020 |
| 4 | C2-C3-C4-C5 -1°; C4-C5-C6-O7 175°; C5-C6-O8-C9 179°; C6-O8-C9-C10 -79°; O8-C9-C10-Cl11 -63° | 0.029 |
| 5 | C2-C3-C4-C5 1°; C4-C5-C6-O7 -178°; C5-C6-O8-C9 -178°; C6-O8-C9-C10 -80°; O8-C9-C10-Cl11 -174° | 0.044 |